Proton affinities (computed, gas phase, 298.15 K, ±0.6 kcal/mol)

CN(C)C(=O)CCC(=O)Br:

{"ion_formed": "CN(C)C(=[OH+])CCC(=O)Br", "atom": "O", "proton_affinity_kcal_per_mol": 218.5}

CN(C)C(=O)CCC(=O)CC#N:

{"ion_formed": "CN(C)C(=[OH+])CCC(=O)CC#N", "atom": "O", "proton_affinity_kcal_per_mol": 219.8}
{"ion_formed": "CN(C)C(=O)CCC(=O)CC#[NH+]", "atom": "N", "proton_affinity_kcal_per_mol": 200.3}

CN(C)C(=O)CCC(=O)CO:

{"ion_formed": "CN(C)C(=[OH+])CCC(=O)CO", "atom": "O", "proton_affinity_kcal_per_mol": 224.6}

CN(C)C(=O)CCC(=O)S(C)(=O)=O:

{"ion_formed": "CN(C)C(=[OH+])CCC(=O)S(C)(=O)=O", "atom": "O", "proton_affinity_kcal_per_mol": 222.8}
{"ion_formed": "CN(C)C(=O)CCC(=O)S(C)(=O)=[OH+]", "atom": "O", "proton_affinity_kcal_per_mol": 212.8}

COC(=O)C(=O)CCC(=O)CCO:

{"ion_formed": "COC(=O)C(=O)CCC(=[OH+])CCO", "atom": "O", "proton_affinity_kcal_per_mol": 212.8}
{"ion_formed": "COC(=[OH+])C(=O)CCC(=O)CCO", "atom": "O", "proton_affinity_kcal_per_mol": 206.6}
{"ion_formed": "COC(=O)C(=O)CCC(=O)CC[OH2+]", "atom": "O", "proton_affinity_kcal_per_mol": 203.8}

COC(=O)C(=O)CCC(=O)Oc1ccccc1:

{"ion_formed": "COC(=O)C(=O)CCC(=[OH+])Oc1ccccc1", "atom": "O", "proton_affinity_kcal_per_mol": 208.7}
{"ion_formed": "COC(=[OH+])C(=O)CCC(=O)Oc1ccccc1", "atom": "O", "proton_affinity_kcal_per_mol": 208.6}
{"ion_formed": "C[OH+]C(=O)C(=O)CCC(=O)Oc1ccccc1", "atom": "O", "proton_affinity_kcal_per_mol": 187.5}

COC(=O)C(=O)CCC(=O)c1ccc(N)cc1:

{"ion_formed": "COC(=O)C(=O)CCC(=[OH+])c1ccc(N)cc1", "atom": "O", "proton_affinity_kcal_per_mol": 223.6}
{"ion_formed": "COC(=O)C(=O)CCC(=O)c1ccc([NH3+])cc1", "atom": "N", "proton_affinity_kcal_per_mol": 206.3}

COC(=O)C(=O)CCC(=O)c1ccco1:

{"ion_formed": "COC(=O)C(=O)CCC(=[OH+])c1ccco1", "atom": "O", "proton_affinity_kcal_per_mol": 214.7}
{"ion_formed": "COC(=[OH+])C(=O)CCC(=O)c1ccco1", "atom": "O", "proton_affinity_kcal_per_mol": 210.1}